**Conformers, calculated (isolated molecules, atoms numbered as in the SMILES, hydrogens last, ±0.1 kcal/mol)**

CC(=O)Nc1ccc(C(C)(C)C)c(C(C)C)n1

conformer: shape, ΔE (kcal/mol)
1: C1-C2-N4-C5 178°; C2-N4-C5-C6 0°; C7-C8-C9-C10 0°; C8-C13-C14-C15 117°, 0.00
2: C1-C2-N4-C5 178°; C2-N4-C5-C6 1°; C7-C8-C9-C10 -118°; C8-C13-C14-C15 119°, 0.00
3: C1-C2-N4-C5 3°; C2-N4-C5-C6 -172°; C7-C8-C9-C10 0°; C8-C13-C14-C15 119°, 3.37
4: C1-C2-N4-C5 177°; C2-N4-C5-C6 1°; C7-C8-C9-C10 64°; C8-C13-C14-C15 88°, 4.12

CC(=O)Nc1ccc(C(C)(C)C)cc1/N=C/C1CCCC1

1: C1-C2-N4-C5 178°; C2-N4-C5-C6 -3°; C7-C8-C9-C10 60°; C13-C14-N15-C16 38°; N15-C16-C17-C18 120°, 0.00
2: C1-C2-N4-C5 -177°; C2-N4-C5-C6 3°; C7-C8-C9-C10 -180°; C13-C14-N15-C16 -39°; N15-C16-C17-C18 122°, 0.00
3: C1-C2-N4-C5 178°; C2-N4-C5-C6 -4°; C7-C8-C9-C10 179°; C13-C14-N15-C16 38°; N15-C16-C17-C18 -126°, 0.04
4: C1-C2-N4-C5 176°; C2-N4-C5-C6 0°; C7-C8-C9-C10 1°; C13-C14-N15-C16 39°; N15-C16-C17-C18 -125°, 0.15
5: C1-C2-N4-C5 -180°; C2-N4-C5-C6 -5°; C7-C8-C9-C10 178°; C13-C14-N15-C16 37°; N15-C16-C17-C18 -128°, 0.88